Bond dissociation enthalpy by substituent (calculated, gas phase, 298.15 K, from a machine-learned potential, ±0.02 eV):

| substituent | molecule | product | bond dissociation enthalpy (eV) |
| --- | --- | --- | --- |
| vinyl | C=CCCCCc1ccccc1 | [CH2]C=C + [CH2]CCc1ccccc1 | 3.238 |
| phenyl | c1ccc(CCCCc2ccccc2)cc1 | [CH2]c1ccccc1 + [CH2]CCc1ccccc1 | 3.366 |
| dimethylamino | CN(C)CCCCc1ccccc1 | [CH2]N(C)C + [CH2]CCc1ccccc1 | 3.529 |
| methylthio | CSCCCCc1ccccc1 | [CH2]SC + [CH2]CCc1ccccc1 | 3.571 |
| formyl | O=CCCCCc1ccccc1 | [CH2]C=O + [CH2]CCc1ccccc1 | 3.595 |
| cyano | N#CCCCCc1ccccc1 | [CH2]C#N + [CH2]CCc1ccccc1 | 3.635 |
| acetyl | CC(=O)CCCCc1ccccc1 | [CH2]C(C)=O + [CH2]CCc1ccccc1 | 3.665 |
| methoxycarbonyl | COC(=O)CCCCc1ccccc1 | [CH2]C(=O)OC + [CH2]CCc1ccccc1 | 3.727 |
| carboxy | O=C(O)CCCCc1ccccc1 | [CH2]C(=O)O + [CH2]CCc1ccccc1 | 3.740 |
| hydroxy | OCCCCc1ccccc1 | [CH2]O + [CH2]CCc1ccccc1 | 3.749 |
| methoxy | COCCCCc1ccccc1 | [CH2]OC + [CH2]CCc1ccccc1 | 3.752 |
| carbamoyl | NC(=O)CCCCc1ccccc1 | [CH2]C(N)=O + [CH2]CCc1ccccc1 | 3.757 |
| isopropyl | CC(C)CCCCc1ccccc1 | [CH2]C(C)C + [CH2]CCc1ccccc1 | 3.849 |
| ethyl | CCCCCCc1ccccc1 | [CH2]CC + [CH2]CCc1ccccc1 | 3.857 |
| tert-butyl | CC(C)(C)CCCCc1ccccc1 | [CH2]C(C)(C)C + [CH2]CCc1ccccc1 | 3.859 |
| H | CCCCc1ccccc1 | [CH3] + [CH2]CCc1ccccc1 | 3.880 |
| benzyl | c1ccc(CCCCCc2ccccc2)cc1 | [CH2]Cc1ccccc1 + [CH2]CCc1ccccc1 | 3.900 |
| bromo | BrCCCCc1ccccc1 | [CH2]Br + [CH2]CCc1ccccc1 | 3.909 |
| fluoro | FCCCCc1ccccc1 | [CH2]F + [CH2]CCc1ccccc1 | 4.000 |
| trifluoromethyl | FC(F)(F)CCCCc1ccccc1 | [CH2]C(F)(F)F + [CH2]CCc1ccccc1 | 4.043 |

| substituent | molecule | product | bond dissociation enthalpy (eV) |
| --- | --- | --- | --- |
| 4-chlorophenyl | COc1ccc([SiH2]Cc2ccc(Cl)cc2)cc1 | COc1ccc([SiH2][CH]c2ccc(Cl)cc2)cc1 + [H] | 3.863 |
| formyl | COc1ccc([SiH2]CC=O)cc1 | COc1ccc([SiH2][CH]C=O)cc1 + [H] | 4.046 |
| carbamoyl | COc1ccc([SiH2]CC(N)=O)cc1 | COc1ccc([SiH2][CH]C(N)=O)cc1 + [H] | 4.171 |
| nitro | COc1ccc([SiH2]C[N+](=O)[O-])cc1 | COc1ccc([SiH2][CH][N+](=O)[O-])cc1 + [H] | 4.193 |
| dihydroxyboryl | COc1ccc([SiH2]CB(O)O)cc1 | COc1ccc([SiH2][CH]B(O)O)cc1 + [H] | 4.302 |
| difluoromethyl | COc1ccc([SiH2]CC(F)F)cc1 | COc1ccc([SiH2][CH]C(F)F)cc1 + [H] | 4.373 |
| H | COc1ccc([SiH2]C)cc1 | [CH2][SiH2]c1ccc(OC)cc1 + [H] | 4.396 |

| substituent | molecule | product | bond dissociation enthalpy (eV) |
| --- | --- | --- | --- |
| phenyl | NCOC(=O)C(N)c1ccccc1 | NCOC(=O)[CH]c1ccccc1 + [NH2] | 3.046 |
| ethynyl | C#CC(N)C(=O)OCN | C#C[CH]C(=O)OCN + [NH2] | 3.058 |
| dimethylamino | CN(C)C(N)C(=O)OCN | CN(C)[CH]C(=O)OCN + [NH2] | 3.124 |
| mercapto | NCOC(=O)C(N)S | NCOC(=O)[CH]S + [NH2] | 3.152 |
| acetamido | CC(=O)NC(N)C(=O)OCN | CC(=O)N[CH]C(=O)OCN + [NH2] | 3.156 |
| cyano | N#CC(N)C(=O)OCN | N#C[CH]C(=O)OCN + [NH2] | 3.280 |
| cyclopropyl | NCOC(=O)C(N)C1CC1 | NCOC(=O)[CH]C1CC1 + [NH2] | 3.330 |
| acetyl | CC(=O)C(N)C(=O)OCN | CC(=O)[CH]C(=O)OCN + [NH2] | 3.432 |
| carboxy | NCOC(=O)C(N)C(=O)O | NCOC(=O)[CH]C(=O)O + [NH2] | 3.438 |
| methoxy | COC(N)C(=O)OCN | CO[CH]C(=O)OCN + [NH2] | 3.442 |
| aminomethyl | NCOC(=O)C(N)CN | NC[CH]C(=O)OCN + [NH2] | 3.471 |
| methoxycarbonyl | COC(=O)C(N)C(=O)OCN | COC(=O)[CH]C(=O)OCN + [NH2] | 3.534 |
| isopropyl | CC(C)C(N)C(=O)OCN | CC(C)[CH]C(=O)OCN + [NH2] | 3.541 |
| H | NCOC(=O)CN | [CH2]C(=O)OCN + [NH2] | 3.578 |
| hydroxymethyl | NCOC(=O)C(N)CO | NCOC(=O)[CH]CO + [NH2] | 3.586 |
| chloro | NCOC(=O)C(N)Cl | NCOC(=O)[CH]Cl + [NH2] | 3.636 |
| acetoxy | CC(=O)OC(N)C(=O)OCN | CC(=O)O[CH]C(=O)OCN + [NH2] | 3.646 |
| trifluoromethyl | NCOC(=O)C(N)C(F)(F)F | NCOC(=O)[CH]C(F)(F)F + [NH2] | 3.664 |
| bromo | NCOC(=O)C(N)Br | NCOC(=O)[CH]Br + [NH2] | 3.719 |
| nitro | NCOC(=O)C(N)[N+](=O)[O-] | NCOC(=O)[CH][N+](=O)[O-] + [NH2] | 3.945 |